Bonds broken and formed, calculated (gas phase, 298.15 K, bond dissociation enthalpies in kJ/mol, machine-learned potential, ±3 kJ/mol):

CCCNC(=O)c1cccc([N+](=O)[O-])c1 + N → CCCN + NC(=O)c1cccc([N+](=O)[O-])c1: ΔH 26.9 kJ/mol
  broken: C-N in CCCNC(=O)c1cccc([N+](=O)[O-])c1 401.3, N-H in N 448.6
  formed: C-N in CCCN 357.3, N-H in NC(=O)c1cccc([N+](=O)[O-])c1 465.7